Heats of reaction (computed, gas phase, 298.15 K, ±3 kJ/mol)

reaction,reaction enthalpy (kJ/mol)
CC(C)c1ccncc1 + C (methane) → CC (ethane) + CCc1ccncc1,16
CC(C)c1ccncc1 + O[N+](=O)[O-] (nitric acid) → CC(C)c1ccnc([N+](=O)[O-])c1 + O (water),-123